## Conformers of O=Cc1cccc(CN[C@H]2CCCc3nnccc32)c1 (computed, gas phase, atoms numbered as in the SMILES, hydrogens last, ±0.4 kJ/mol)

conformer,shape,relative energy (kJ/mol)
1,O1-C2-C3-C4 179°; C6-C7-C8-N9 -131°; C7-C8-N9-C10 72°; C8-N9-C10-C11 70°,0.00
2,O1-C2-C3-C4 180°; C6-C7-C8-N9 -77°; C7-C8-N9-C10 -70°; C8-N9-C10-C11 -48°,0.27
3,O1-C2-C3-C4 0°; C6-C7-C8-N9 54°; C7-C8-N9-C10 68°; C8-N9-C10-C11 66°,0.49
4,O1-C2-C3-C4 -180°; C6-C7-C8-N9 -48°; C7-C8-N9-C10 174°; C8-N9-C10-C11 63°,1.33
5,O1-C2-C3-C4 0°; C6-C7-C8-N9 123°; C7-C8-N9-C10 175°; C8-N9-C10-C11 61°,2.34